# Calculated geometry and vibrations (gas phase, Å, at the energy minimum)

## O=C(O[C@H]1CCO[C@H]2CCCC[C@@H]2C1)c1cccnc1, C16H21NO3

Vibrational wavenumbers, cm⁻¹: 24, 34, 39, 61, 95, 111, 143, 166, 190, 199, 272, 282, 297, 320, 351, 379, 386, 399, 407, 431, 449, 469, 482, 497, 532, 581, 624, 656, 716, 719, 754, 794, 818, 843, 846, 861, 873, 887, 908, 926, 945, 962, 970, 988, 996, 1016, 1016, 1043, 1051, 1057, 1059, 1076, 1083, 1112, 1126, 1134, 1145, 1150, 1159, 1177, 1192, 1217, 1224, 1243, 1271, 1272, 1280, 1301, 1308, 1320, 1328, 1332, 1349, 1359, 1360, 1364, 1375, 1385, 1388, 1403, 1410, 1413, 1424, 1430, 1452, 1481, 1491, 1493, 1496, 1502, 1508, 1511, 1515, 1622, 1641, 1768, 2969, 2992, 3012, 3019, 3023, 3025, 3036, 3039, 3048, 3072, 3075, 3078, 3082, 3090, 3092, 3098, 3103, 3176, 3203, 3204, 3217
Zero-point energy: 928 kJ/mol
Entropy at 298.15 K (vibrations below 60 cm^-1 counted as 60): 553.5 J/(mol K)
Rotational constants (GHz): 0.839, 0.154, 0.136

41
C16H21NO3
H -0.475 -2.465 4.070
C 0.981 1.254 -1.724
H 1.011 0.183 0.504
H 0.967 0.509 3.163
C 1.399 4.124 -4.757
C -0.036 0.912 2.977
C -0.452 -3.775 2.339
C 0.613 3.557 -2.696
H -0.726 -4.674 2.893
H -0.609 -4.684 0.385
C 1.819 1.916 -3.958
C 1.133 2.268 -2.800
O 0.341 1.743 -0.656
H -2.101 -3.978 0.979
H -0.980 2.236 1.570
N 0.737 4.479 -3.653
H -2.018 -2.572 3.229
H 0.074 3.852 -1.807
H -0.279 1.591 3.792
C -1.265 -1.320 0.921
O 1.395 0.122 -1.811
C -1.114 -0.021 0.114
C -0.599 -1.283 2.293
C -0.045 1.681 1.665
C 1.956 2.865 -4.957
H 2.226 0.919 -4.050
H 0.769 2.408 1.696
H 1.489 4.888 -5.519
H -1.085 -0.279 -0.945
C -0.935 -2.533 3.084
H 0.641 -3.757 2.288
H -1.205 -2.577 -0.826
H 0.336 -2.423 -0.008
C -1.019 -3.829 0.924
O -0.982 -0.137 3.044
H -2.334 -1.474 1.100
H 0.491 -1.260 2.154
C -0.740 -2.539 0.160
C 0.122 0.810 0.433
H -1.983 0.620 0.265
H 2.481 2.642 -5.874

## O=C(O[C@H]1CCOC[C@H]2CCCC[C@H]2C1)C1CCCC1, C17H28O3

Vibrational wavenumbers, cm⁻¹: 14, 24, 38, 44, 61, 91, 96, 106, 149, 179, 196, 208, 248, 267, 272, 296, 324, 373, 379, 401, 415, 432, 461, 473, 498, 512, 570, 578, 617, 623, 730, 761, 772, 786, 819, 820, 838, 854, 869, 880, 898, 909, 921, 938, 953, 968, 972, 978, 985, 993, 1000, 1023, 1033, 1046, 1068, 1073, 1081, 1094, 1108, 1113, 1130, 1158, 1165, 1178, 1183, 1188, 1214, 1216, 1235, 1241, 1262, 1268, 1271, 1288, 1297, 1302, 1307, 1310, 1312, 1318, 1326, 1332, 1344, 1346, 1352, 1363, 1372, 1374, 1383, 1384, 1388, 1394, 1404, 1410, 1419, 1430, 1434, 1484, 1488, 1490, 1493, 1493, 1496, 1503, 1503, 1504, 1509, 1525, 1527, 1775, 3001, 3010, 3016, 3020, 3021, 3022, 3025, 3035, 3039, 3048, 3054, 3055, 3057, 3058, 3065, 3068, 3070, 3072, 3072, 3074, 3078, 3081, 3092, 3095, 3109, 3114, 3119, 3125
Zero-point energy: 1142 kJ/mol
Entropy at 298.15 K (vibrations below 60 cm^-1 counted as 60): 591.0 J/(mol K)
Rotational constants (GHz): 0.670, 0.167, 0.148

48
C17H28O3
H 0.368 1.448 1.469
C -2.157 -0.364 -0.199
H 2.829 -3.068 -0.748
H 1.546 1.388 3.680
H 3.014 1.883 0.029
O -2.018 0.214 0.852
H -4.199 -2.440 -0.714
O 2.644 -2.002 0.965
C 2.392 -2.123 -0.421
H 0.464 -3.073 -0.436
H -5.367 0.638 -3.098
H 1.613 0.302 -1.027
H 4.253 1.709 2.309
H 1.213 -0.577 2.365
H 3.632 -0.219 0.623
C -3.864 -1.773 -1.508
C -4.545 -0.075 -3.131
H 3.291 3.843 1.484
C -3.352 0.421 -2.289
C 2.424 0.965 3.182
H 3.795 -0.938 2.223
H -4.208 0.013 -0.346
C 2.146 2.248 0.589
C 0.121 -0.985 -0.150
H -0.062 -1.175 0.904
C 0.777 0.384 -0.327
H -2.412 0.188 -2.789
H 0.058 1.053 -0.803
H 1.778 3.491 2.304
H -4.261 -0.185 -4.176
C 0.909 -2.132 -0.760
C -3.433 -0.400 -0.993
O -1.165 -1.030 -0.814
H 2.909 -1.325 -0.961
H 0.810 -2.083 -1.848
C 1.949 0.135 1.983
H 3.670 2.659 3.663
C 3.084 -0.728 1.422
C -4.969 -1.427 -2.509
C 3.348 2.107 2.778
H 1.596 2.902 -0.092
H -5.917 -1.312 -1.982
C 2.634 3.031 1.801
H -3.378 1.493 -2.103
C 1.258 1.060 0.963
H -5.109 -2.205 -3.256
H -3.020 -2.243 -2.013
H 2.912 0.308 3.905

## O=C(O[C@H]1CCOC[C@H]2CCCC[C@@H]2C1)C1CCCC1, C17H28O3

Vibrational wavenumbers, cm⁻¹: 19, 38, 44, 51, 71, 99, 112, 145, 174, 189, 198, 218, 236, 268, 294, 308, 330, 348, 362, 381, 410, 433, 457, 475, 501, 527, 538, 576, 616, 652, 676, 764, 773, 806, 832, 836, 860, 865, 877, 880, 884, 905, 926, 932, 944, 957, 961, 969, 976, 986, 1016, 1023, 1037, 1058, 1073, 1075, 1084, 1098, 1105, 1122, 1132, 1143, 1149, 1160, 1178, 1193, 1196, 1229, 1242, 1247, 1256, 1264, 1279, 1288, 1302, 1302, 1309, 1311, 1321, 1322, 1325, 1332, 1351, 1355, 1360, 1370, 1370, 1378, 1378, 1386, 1391, 1393, 1406, 1410, 1417, 1424, 1435, 1471, 1482, 1487, 1489, 1491, 1494, 1494, 1496, 1501, 1507, 1516, 1521, 1781, 2994, 2998, 3004, 3005, 3016, 3021, 3025, 3026, 3035, 3040, 3046, 3047, 3048, 3054, 3058, 3062, 3070, 3072, 3073, 3074, 3078, 3089, 3097, 3100, 3103, 3108, 3112, 3124
Zero-point energy: 1142 kJ/mol
Entropy at 298.15 K (vibrations below 60 cm^-1 counted as 60): 581.7 J/(mol K)
Rotational constants (GHz): 0.459, 0.256, 0.231

48
C17H28O3
H -0.274 2.983 -0.870
C -1.668 -2.396 2.892
H -1.020 -2.953 3.576
C 0.231 -0.889 2.151
H -1.807 0.230 -3.106
H -2.162 3.412 -3.224
H 0.425 1.026 3.091
H -1.581 0.978 -0.389
H -0.574 4.151 -3.028
H -1.918 3.621 -0.781
C -1.161 -0.965 2.781
C -1.659 -3.074 1.530
C -0.278 -2.997 0.894
H -1.860 -0.383 2.167
H 3.336 2.082 1.206
H -0.500 -1.019 0.154
H -0.763 1.851 -4.456
C 2.513 1.454 0.861
H 2.379 -1.723 0.775
H 3.340 1.244 -1.087
C 2.996 0.586 -0.284
C -1.265 2.941 -1.325
H -2.381 -2.575 0.875
H 0.151 1.107 1.346
H -2.856 1.497 -1.483
H -1.978 -4.114 1.617
C -0.538 1.992 -3.401
H 1.710 2.114 0.523
H 1.577 -2.451 -0.606
C 0.014 -0.121 -2.159
C -1.095 0.823 -2.538
C 1.583 -1.576 0.043
O 2.082 0.674 1.956
H 3.856 0.001 0.047
C 0.680 0.562 2.134
H -2.671 -2.409 3.322
C 1.973 -0.381 -0.854
H 2.384 -0.797 -1.774
H -1.142 -0.494 3.766
C -1.777 1.501 -1.324
H -0.296 -3.452 -0.098
O 0.180 -1.221 -2.627
O 0.835 0.424 -1.241
H 0.933 -1.434 2.794
C -1.162 3.260 -2.813
H 0.546 2.041 -3.298
H 0.434 -3.573 1.496
C 0.229 -1.557 0.769